Distorted molecules: calculated positions (Å) and forces (kcal/mol/Å, ±0.2); atoms in the order of the SMILES, hydrogens last

## CO[C@H]1C(=O)N[C@@H]1C#N

Energy above the relaxed shape: 155.4 kcal/mol

atom x y z Fx Fy Fz
C1 -2.199 -0.337 0.177 -104.6 -9.2 237.4
O2 -1.026 -0.927 0.232 78.9 -3.7 -23.8
C3 -0.110 0.010 -0.318 -39.7 -1.2 -42.1
C4 0.349 1.212 0.630 146.4 -286.4 -193.1
O5 -0.012 1.970 1.298 -138.6 259.1 199.2
N6 1.647 0.667 0.541 79.5 15.2 32.1
C7 1.393 -0.583 -0.130 -30.3 71.2 -112.3
C8 2.009 -0.657 -1.591 -344.7 -122.4 803.6
N9 2.411 -0.493 -2.474 335.3 127.7 -745.3
H10 -2.266 0.563 0.943 2.6 -26.2 -49.5
H11 -2.707 -0.264 -0.644 -47.8 22.1 -123.7
H12 -3.083 -1.090 0.851 59.5 39.2 -41.7
H13 -0.711 0.494 -1.463 57.5 -37.6 67.9
H14 2.557 0.998 1.050 -55.3 -22.7 -29.9
H15 1.439 -1.505 0.362 1.4 -25.2 21.3

Bond to hydrogen, length, relaxed length, force on H away from its neighbour:
C1–H10 1.184 1.090 -52.1
C1–H11 0.968 1.092 131.6
C1–H12 1.343 1.084 -82.1
C3–H13 1.381 1.094 -94.5
N6–H14 1.094 1.007 -66.8
C7–H15 1.046 1.089 32.3

## N#Cc1cc(C(F)F)[nH]n1

Energy above the relaxed shape: 90.1 kcal/mol

atom x y z Fx Fy Fz
N1 -3.538 -1.115 1.860 114.2 37.2 -34.8
C2 -2.427 -0.771 1.494 -157.0 -52.3 60.8
C3 -1.229 -0.486 0.901 65.3 58.7 41.7
C4 -1.019 0.050 -0.352 129.8 -27.1 27.3
C5 0.437 0.132 -0.261 38.2 46.1 -115.5
C6 1.543 0.590 -1.355 -305.6 -23.0 -90.9
F7 1.726 -0.409 -2.233 32.9 -24.4 -1.9
F8 2.507 1.108 -0.896 190.2 66.2 82.6
N9 0.848 -0.060 0.991 239.4 65.7 -211.3
N10 -0.012 -0.275 1.692 -321.8 -127.9 239.0
H11 -1.509 0.128 -1.264 -26.5 0.8 -22.5
H12 0.925 1.372 -2.031 29.9 -28.6 31.7
H13 1.853 -0.092 1.284 -28.9 8.6 -6.2

Bond to hydrogen, length, relaxed length, force on H away from its neighbour:
C4–H11 1.038 1.074 32.3
C6–H12 1.204 1.087 -51.7
N9–H13 1.047 1.004 -29.7

## C=C[C@H](S/C=C/[C@H]1CO1)[C@H]1CO1

Energy above the relaxed shape: 7.4 kcal/mol

atom x y z Fx Fy Fz
C1 1.132 2.069 3.452 -23.5 -32.1 -30.0
C2 0.561 0.942 2.937 20.7 24.3 54.8
C3 0.181 0.731 1.548 -11.4 -10.7 -24.1
S4 0.931 -0.838 0.981 0.2 -3.6 8.2
C5 -0.034 -1.159 -0.429 52.7 -17.7 -19.2
C6 0.495 -1.769 -1.510 -21.8 12.6 -1.3
C7 -0.367 -2.061 -2.700 -7.9 -45.3 40.3
C8 -1.457 -3.132 -2.604 34.9 41.6 19.7
O9 -1.715 -1.724 -2.605 -16.7 9.1 -7.8
C10 0.611 1.805 0.620 -22.2 18.9 -11.7
C11 -0.213 2.215 -0.540 26.4 -1.9 11.3
O12 -0.182 3.021 0.647 6.4 -8.6 -4.3
H13 1.306 2.146 4.505 4.6 2.1 5.9
H14 1.316 2.906 2.795 3.4 4.0 4.5
H15 0.347 0.125 3.634 0.3 4.7 -7.5
H16 -0.905 0.600 1.476 0.6 -0.2 0.7
H17 -1.035 -0.897 -0.445 -42.8 11.7 4.1
H18 1.547 -2.001 -1.564 2.5 -2.0 -1.1
H19 0.085 -1.975 -3.647 9.3 8.5 -24.8
H20 -1.740 -3.670 -3.458 -10.0 -11.2 -25.4
H21 -1.617 -3.578 -1.647 0.3 -7.0 8.8
H22 1.670 1.957 0.595 11.2 5.0 -3.3
H23 0.319 2.627 -1.406 -10.5 -2.4 7.4
H24 -1.130 1.681 -0.700 -7.0 0.0 -5.2

Bond to hydrogen, length, relaxed length, force on H away from its neighbour:
C1–H13 1.070 1.080 6.7
C1–H14 1.080 1.081 0.9
C2–H15 1.095 1.084 -8.3
C3–H16 1.096 1.094 -0.6
C5–H17 1.035 1.083 44.3
C6–H18 1.079 1.082 2.9
C7–H19 1.053 1.084 27.0
C8–H20 1.048 1.082 29.1
C8–H21 1.068 1.083 10.8
C10–H22 1.070 1.085 11.9
C11–H23 1.097 1.081 -11.8
C11–H24 1.073 1.084 6.8